# Computed isomers (gas phase, 298.15 K, ±0.2 kcal/mol)

## C17H23FN2OS

isomer: relative enthalpy (kcal/mol)
O=C(c1ccc(NCF)nc1)[C@]12CCCCC[C@@H]1CCSC2: 0.0
O=C(c1ccc(NCF)nc1)[C@]12CCCCC[C@H]1CCSC2: 1.3

## C7H8N2O3

C=C[C@H](OC/C=C/C#N)[N+](=O)[O-]: 0.0
C=C[C@H](OC/C=C\C#N)[N+](=O)[O-]: 0.2

## C7H8N2OS

O[C@H](c1ccnnc1)[C@@H]1CS1: 0.0
O[C@H](c1ccnnc1)[C@H]1CS1: 0.6

## C10H13NO2

C#CC/C=C/[C@H](NC(C)=O)OC=C: 0.0
C#CC/C=C\[C@H](NC(C)=O)OC=C: 0.9